Calculated conformers of C=Cc1nnc[nH]1 (isolated molecules, atoms numbered as in the SMILES, hydrogens last, from a machine-learned potential, ±0.1 kcal/mol)

conformer	shape	energy above the lowest (kcal/mol)
1	C1-C2-C3-N4 180°	0.00
2	C1-C2-C3-N4 0°	0.79